Computed positions (Å), molecules relaxed and distorted. Atoms in the order of the SMILES, hydrogens last

## O=C(O)N(Br)c1ccc(C(F)(F)F)cc1

Relaxed:
atom	x (Å)	y (Å)	z (Å)
O1	1.10	2.99	-0.66
C2	0.65	3.07	0.45
O3	0.63	4.20	1.18
N4	0.10	2.01	1.13
Br5	-0.56	2.23	2.85
C6	-0.01	0.72	0.54
C7	-0.49	0.58	-0.76
C8	-0.59	-0.68	-1.32
C9	-0.23	-1.80	-0.58
C10	-0.39	-3.16	-1.19
F11	0.09	-3.20	-2.44
F12	0.24	-4.11	-0.49
F13	-1.68	-3.52	-1.27
C14	0.23	-1.66	0.72
C15	0.35	-0.40	1.28
H16	1.04	4.87	0.62
H17	-0.76	1.46	-1.33
H18	-0.95	-0.79	-2.33
H19	0.52	-2.54	1.29
H20	0.72	-0.28	2.29

2.06 eV higher:
atom	x (Å)	y (Å)	z (Å)
O1	1.10	2.99	-0.66
C2	0.65	3.07	0.45
O3	0.63	4.20	1.18
N4	0.10	2.01	1.13
Br5	-0.56	2.23	2.85
C6	-0.01	0.72	0.54
C7	-0.49	0.58	-0.76
C8	-0.59	-0.68	-1.32
C9	-0.32	-1.83	-0.84
C10	-0.39	-3.16	-1.19
F11	0.09	-3.20	-2.44
F12	0.24	-4.11	-0.49
F13	-1.68	-3.52	-1.27
C14	0.23	-1.66	0.72
C15	0.35	-0.40	1.28
H16	1.04	4.87	0.62
H17	-0.76	1.46	-1.33
H18	-0.95	-0.79	-2.33
H19	0.52	-2.54	1.29
H20	0.72	-0.28	2.29

## CCC(=O)SCc1ccc([N+](=O)[O-])cc1

Relaxed:
atom	x (Å)	y (Å)	z (Å)
C1	-0.48	4.46	0.79
C2	-0.05	3.50	-0.31
C3	-0.79	2.19	-0.25
O4	-1.36	1.77	0.72
S5	-0.73	1.29	-1.79
C6	-1.54	-0.24	-1.28
C7	-0.59	-1.22	-0.65
C8	0.20	-2.04	-1.44
C9	1.09	-2.94	-0.87
C10	1.19	-2.98	0.51
N11	2.13	-3.92	1.12
O12	2.79	-4.64	0.38
O13	2.21	-3.93	2.34
C14	0.41	-2.18	1.33
C15	-0.48	-1.29	0.74
H16	-0.34	4.00	1.77
H17	0.10	5.37	0.74
H18	-1.54	4.71	0.69
H19	1.01	3.26	-0.21
H20	-0.17	3.93	-1.30
H21	-2.34	0.04	-0.59
H22	-1.98	-0.65	-2.19
H23	0.11	-1.99	-2.52
H24	1.71	-3.58	-1.47
H25	0.52	-2.25	2.40
H26	-1.08	-0.65	1.36

8.48 eV higher:
atom	x (Å)	y (Å)	z (Å)
C1	-0.42	4.42	0.84
C2	-0.03	3.29	-0.26
C3	-0.90	2.19	-0.29
O4	-1.36	1.75	0.77
S5	-0.87	1.22	-1.80
C6	-1.67	0.03	-1.22
C7	-0.51	-1.24	-0.47
C8	0.17	-1.99	-1.47
C9	1.18	-2.95	-0.99
C10	1.02	-3.09	0.50
N11	2.08	-3.87	1.26
O12	2.83	-4.57	0.70
O13	2.25	-3.88	2.54
C14	0.37	-2.13	1.20
C15	-0.44	-1.27	0.69
H16	-0.30	3.99	1.83
H17	0.00	5.40	0.87
H18	-1.45	4.56	0.57
H19	1.19	3.27	-0.37
H20	-0.23	3.95	-1.39
H21	-2.35	0.09	-0.53
H22	-1.94	-0.60	-2.13
H23	0.26	-1.88	-2.49
H24	1.65	-3.63	-1.48
H25	0.49	-2.18	2.40
H26	-1.09	-0.55	1.23